Bond dissociation enthalpy by substituent (computed, gas phase, 298.15 K, from a machine-learned potential, ±2 kJ/mol)

| substituent | molecule | product | bond dissociation enthalpy (kJ/mol) |
| --- | --- | --- | --- |
| phenyl | CO[SiH2]Cc1ccccc1 | CO[SiH2] + [CH2]c1ccccc1 | 330 |
| amino | CO[SiH2]CN | CO[SiH2] + [CH2]N | 332 |
| ethynyl | C#CC[SiH2]OC | C#C[CH2] + CO[SiH2] | 335 |
| hydroxy | CO[SiH2]CO | CO[SiH2] + [CH2]O | 341 |
| cyano | CO[SiH2]CC#N | CO[SiH2] + [CH2]C#N | 356 |
| acetyl | CO[SiH2]CC(C)=O | CO[SiH2] + [CH2]C(C)=O | 361 |
| chloro | CO[SiH2]CCl | CO[SiH2] + [CH2]Cl | 362 |
| carboxy | CO[SiH2]CC(=O)O | CO[SiH2] + [CH2]C(=O)O | 368 |
| allyl | C=CCC[SiH2]OC | [CH2]CC=C + CO[SiH2] | 373 |
| silyl | CO[SiH2]C[SiH3] | CO[SiH2] + [CH2][SiH3] | 384 |
| H | CO[SiH2]C | CO[SiH2] + [CH3] | 387 |

| substituent | molecule | product | bond dissociation enthalpy (kJ/mol) |
| --- | --- | --- | --- |
| formyl | NCCCCC=O | N[CH]CCCC=O + [H] | 380 |
| carbamoyl | NCCCCC(N)=O | N[CH]CCCC(N)=O + [H] | 380 |
| amino | NCCCCN | N[CH]CCCN + [H] | 381 |
| chloro | NCCCCCl | N[CH]CCCCl + [H] | 384 |
| bromo | NCCCCBr | N[CH]CCCBr + [H] | 384 |
| methylsulfonyloxy | CS(=O)(=O)OCCCCN | CS(=O)(=O)OCCC[CH]N + [H] | 385 |
| acetoxy | CC(=O)OCCCCN | CC(=O)OCCC[CH]N + [H] | 385 |
| ethyl | CCCCCCN | CCCCC[CH]N + [H] | 385 |
| vinyl | C=CCCCCN | C=CCCC[CH]N + [H] | 385 |
| cyclopropyl | NCCCCC1CC1 | N[CH]CCCC1CC1 + [H] | 386 |
| methylperoxy | COOCCCCN | COOCCC[CH]N + [H] | 386 |
| fluoro | NCCCCF | N[CH]CCCF + [H] | 386 |

| substituent | molecule | product | bond dissociation enthalpy (kJ/mol) |
| --- | --- | --- | --- |
| trifluoromethyl | CC(=O)Nc1cnccc1C(F)(F)F | CC(=O)Nc1[c]nccc1C(F)(F)F + [H] | 444 |
| amino | CC(=O)Nc1cnccc1N | CC(=O)Nc1[c]nccc1N + [H] | 445 |
| hydroxymethyl | CC(=O)Nc1cnccc1CO | CC(=O)Nc1[c]nccc1CO + [H] | 445 |
| methyl | CC(=O)Nc1cnccc1C | CC(=O)Nc1[c]nccc1C + [H] | 446 |
| cyclopropyl | CC(=O)Nc1cnccc1C1CC1 | CC(=O)Nc1[c]nccc1C1CC1 + [H] | 448 |
| dimethylamino | CC(=O)Nc1cnccc1N(C)C | CC(=O)Nc1[c]nccc1N(C)C + [H] | 451 |
| methoxycarbonyl | COC(=O)c1ccncc1NC(C)=O | COC(=O)c1ccn[c]c1NC(C)=O + [H] | 451 |
| carboxy | CC(=O)Nc1cnccc1C(=O)O | CC(=O)Nc1[c]nccc1C(=O)O + [H] | 451 |
| formyl | CC(=O)Nc1cnccc1C=O | CC(=O)Nc1[c]nccc1C=O + [H] | 452 |
| chloro | CC(=O)Nc1cnccc1Cl | CC(=O)Nc1[c]nccc1Cl + [H] | 452 |
| cyano | CC(=O)Nc1cnccc1C#N | CC(=O)Nc1[c]nccc1C#N + [H] | 454 |
| fluoro | CC(=O)Nc1cnccc1F | CC(=O)Nc1[c]nccc1F + [H] | 455 |